**Calculated effects of one substituent (isolated molecules, 298.15 K, from a machine-learned potential, ±2 kJ/mol)**

Bond dissociation enthalpy:

substituent: molecule, product, bond dissociation enthalpy (kJ/mol)
cyano: N#CCCC(C#N)N=O, N#C[CH]CCC#N + [N]=O, 113.8
4-pyridyl: N#CCCC(N=O)c1ccncc1, N#CCC[CH]c1ccncc1 + [N]=O, 118.1
methylthio: CSC(CCC#N)N=O, CS[CH]CCC#N + [N]=O, 139.5
phenoxy: N#CCCC(N=O)Oc1ccccc1, N#CCC[CH]Oc1ccccc1 + [N]=O, 155.6
H: N#CCCCN=O, [CH2]CCC#N + [N]=O, 164.6
aminomethyl: N#CCCC(CN)N=O, N#CCC[CH]CN + [N]=O, 165.5

substituent: molecule, product, bond dissociation enthalpy (kJ/mol)
4-aminophenyl: CS(=O)CCCc1ccc(N)cc1, [CH2]CS(C)=O + [CH2]c1ccc(N)cc1, 318.2
4-methoxyphenyl: COc1ccc(CCCS(C)=O)cc1, [CH2]c1ccc(OC)cc1 + [CH2]CS(C)=O, 320.1
phenyl: CS(=O)CCCc1ccccc1, [CH2]CS(C)=O + [CH2]c1ccccc1, 321.8
4-chlorophenyl: CS(=O)CCCc1ccc(Cl)cc1, [CH2]CS(C)=O + [CH2]c1ccc(Cl)cc1, 321.8
cyano: CS(=O)CCCC#N, [CH2]CS(C)=O + [CH2]C#N, 344.2
dimethylphosphino: CP(C)CCCS(C)=O, [CH2]P(C)C + [CH2]CS(C)=O, 345.8
acetyl: CC(=O)CCCS(C)=O, [CH2]C(C)=O + [CH2]CS(C)=O, 353.5
cyclopropyl: CS(=O)CCCC1CC1, [CH2]CS(C)=O + [CH2]C1CC1, 356.7
methoxy: COCCCS(C)=O, [CH2]OC + [CH2]CS(C)=O, 360.4
methyl: CCCCS(C)=O, [CH2]C + [CH2]CS(C)=O, 365.6
H: CCCS(C)=O, [CH3] + [CH2]CS(C)=O, 369.2
hydroxy: CS(=O)CCCO, [CH2]CS(C)=O + [CH2]O, 371.8

Deprotonation enthalpy:

substituent: molecule, product, deprotonation enthalpy (kJ/mol)
carbamoyl: NC(=O)C(N)C(=O)OCC=O, NC(=O)C(N)C(=O)O[CH-]C=O, 1419.0
methylsulfonyl: CS(=O)(=O)C(N)C(=O)OCC=O, CS(=O)(=O)C(N)C(=O)O[CH-]C=O, 1435.7
carboxy: NC(C(=O)O)C(=O)OCC=O, NC(C(=O)O)C(=O)O[CH-]C=O, 1436.1
cyano: N#CC(N)C(=O)OCC=O, N#CC(N)C(=O)O[CH-]C=O, 1441.6
hydroxy: NC(O)C(=O)OCC=O, NC(O)C(=O)O[CH-]C=O, 1444.9
hydroxymethyl: NC(CO)C(=O)OCC=O, NC(CO)C(=O)O[CH-]C=O, 1446.5
acetyl: CC(=O)C(N)C(=O)OCC=O, CC(=O)C(N)C(=O)O[CH-]C=O, 1451.2
trifluoromethyl: NC(C(=O)OCC=O)C(F)(F)F, NC(C(=O)O[CH-]C=O)C(F)(F)F, 1452.3
nitro: NC(C(=O)OCC=O)[N+](=O)[O-], NC(C(=O)O[CH-]C=O)[N+](=O)[O-], 1455.2
formyl: NC(C=O)C(=O)OCC=O, NC(C=O)C(=O)O[CH-]C=O, 1458.7
benzyl: NC(Cc1ccccc1)C(=O)OCC=O, NC(Cc1ccccc1)C(=O)O[CH-]C=O, 1463.0
methoxycarbonyl: COC(=O)C(N)C(=O)OCC=O, COC(=O)C(N)C(=O)O[CH-]C=O, 1465.8
bromo: NC(Br)C(=O)OCC=O, NC(Br)C(=O)O[CH-]C=O, 1466.1
aminomethyl: NCC(N)C(=O)OCC=O, NCC(N)C(=O)O[CH-]C=O, 1467.4
ethynyl: C#CC(N)C(=O)OCC=O, C#CC(N)C(=O)O[CH-]C=O, 1467.5
chloro: NC(Cl)C(=O)OCC=O, NC(Cl)C(=O)O[CH-]C=O, 1467.8
acetoxy: CC(=O)OC(N)C(=O)OCC=O, CC(=O)OC(N)C(=O)O[CH-]C=O, 1469.2
acetamido: CC(=O)NC(N)C(=O)OCC=O, CC(=O)NC(N)C(=O)O[CH-]C=O, 1470.7
fluoro: NC(F)C(=O)OCC=O, NC(F)C(=O)O[CH-]C=O, 1470.9
H: NCC(=O)OCC=O, NCC(=O)O[CH-]C=O, 1472.2
mercapto: NC(S)C(=O)OCC=O, NC(S)C(=O)O[CH-]C=O, 1472.2
phenyl: NC(C(=O)OCC=O)c1ccccc1, NC(C(=O)O[CH-]C=O)c1ccccc1, 1473.4
methylthio: CSC(N)C(=O)OCC=O, CSC(N)C(=O)O[CH-]C=O, 1474.1
amino: NC(N)C(=O)OCC=O, NC(N)C(=O)O[CH-]C=O, 1475.5
dimethylamino: CN(C)C(N)C(=O)OCC=O, CN(C)C(N)C(=O)O[CH-]C=O, 1476.7
vinyl: C=CC(N)C(=O)OCC=O, C=CC(N)C(=O)O[CH-]C=O, 1476.7
tert-butyl: CC(C)(C)C(N)C(=O)OCC=O, CC(C)(C)C(N)C(=O)O[CH-]C=O, 1479.2
cyclopropyl: NC(C(=O)OCC=O)C1CC1, NC(C(=O)O[CH-]C=O)C1CC1, 1479.6
isopropyl: CC(C)C(N)C(=O)OCC=O, CC(C)C(N)C(=O)O[CH-]C=O, 1481.4
methoxy: COC(N)C(=O)OCC=O, COC(N)C(=O)O[CH-]C=O, 1481.7
ethyl: CCC(N)C(=O)OCC=O, CCC(N)C(=O)O[CH-]C=O, 1484.6
methyl: CC(N)C(=O)OCC=O, CC(N)C(=O)O[CH-]C=O, 1485.0